Distorted molecules, calculated positions (Å) and forces (eV/Å, ±0.009). Atoms in the order of the SMILES, hydrogens last

**CC(=O)CCC(=O)OC(=O)CC(=O)O**

Energy above the relaxed shape: 5.926 eV

24
positions, forces
C -0.597 -3.199 1.987 0.459 -0.987 -5.651
C -0.551 -1.993 0.996 6.025 0.374 -1.852
O 0.582 -1.719 0.458 -3.032 -0.933 1.586
C -1.647 -1.080 0.584 -2.890 -6.406 8.665
C -1.372 0.053 0.000 0.718 10.425 -6.965
C -0.720 1.173 0.805 4.094 -1.913 7.132
O -0.599 1.219 2.119 -1.751 -0.026 -6.818
O 0.393 1.788 0.155 -2.276 -0.555 2.585
C 0.120 2.293 -1.006 11.785 0.511 -0.713
O -0.794 2.474 -1.602 -10.034 1.157 -3.831
C 1.547 2.609 -1.765 0.104 -3.753 8.321
C 2.428 1.289 -1.410 -8.665 0.436 -5.362
O 3.517 1.346 -1.181 8.201 -0.028 2.858
O 1.747 0.153 -1.832 -3.690 7.357 -1.727
H 0.473 -3.746 1.860 -3.003 1.217 0.654
H -0.794 -2.645 2.803 -0.392 0.862 3.747
H -1.552 -3.743 1.634 1.701 0.115 1.023
H -2.276 -1.745 0.107 -1.893 -0.920 -1.446
H -2.212 -0.764 1.556 0.576 -1.102 -1.158
H -0.814 -0.026 -0.991 -0.490 0.144 1.345
H -2.332 0.660 -0.295 1.163 -1.452 0.096
H 2.087 3.219 -1.025 -0.220 1.114 -1.398
H 1.348 2.758 -2.729 -0.154 1.044 -3.592
H 2.109 -0.580 -1.578 3.665 -6.683 2.500

**C#CC[C@@H](C=O)/C=C\C(F)F**

Energy above the relaxed shape: 7.514 eV

19
positions, forces
C -1.600 2.722 -0.709 -0.849 -5.255 -0.566
C -1.823 1.393 -0.667 2.699 20.380 -2.594
C -1.842 0.176 -0.375 -2.473 -11.307 0.730
C -0.587 -0.527 0.098 -4.500 1.599 7.897
C -0.969 -2.045 0.499 27.618 15.752 9.456
O -1.759 -2.566 0.171 -25.213 -16.192 -9.530
C 0.441 -0.536 -0.733 9.709 2.150 -6.871
C 1.828 -0.237 -0.438 -7.820 -0.621 4.229
C 2.239 0.225 0.964 -1.331 -2.355 -0.659
F 2.010 -0.897 1.854 0.654 1.968 -0.766
F 3.548 0.455 0.840 0.656 0.239 0.998
H -1.424 3.869 -0.991 -0.660 -3.450 0.766
H -2.648 0.051 0.397 0.444 -0.608 -0.579
H -2.198 -0.359 -1.369 0.372 0.256 1.869
H -0.268 0.076 1.261 -0.863 -1.911 -3.211
H 0.089 -2.469 0.954 -1.806 0.281 -0.066
H 0.302 -0.505 -1.930 -0.166 -0.595 2.799
H 2.575 -0.026 -1.033 3.197 0.360 -3.832
H 1.720 1.114 1.377 0.335 -0.694 -0.069

**OCCOCC1CCC1**

Energy above the relaxed shape: 0.349 eV

23
positions, forces
O 0.423 3.264 0.682 0.851 -0.800 1.153
C 1.046 2.432 1.718 0.895 0.741 -1.452
C 0.230 1.216 1.942 -0.480 -0.937 2.556
O 0.178 0.474 0.783 -0.196 -0.531 -1.035
C -0.652 -0.679 0.881 1.368 -0.413 0.741
C -0.674 -1.399 -0.429 0.624 1.541 -0.987
C 0.635 -1.766 -1.155 1.201 -0.222 0.489
C -0.049 -1.453 -2.507 0.285 0.918 0.179
C -1.112 -0.602 -1.709 2.123 -0.179 0.171
H 0.281 2.630 -0.023 -0.140 0.048 -0.293
H 1.136 3.026 2.618 -0.194 0.155 0.090
H 2.102 2.127 1.421 -1.201 0.379 0.135
H 0.705 0.604 2.798 -0.535 0.693 -1.026
H -0.806 1.468 2.287 0.674 0.032 -0.242
H -1.651 -0.402 1.177 -0.509 0.250 0.185
H -0.216 -1.338 1.684 -0.435 0.417 -0.564
H -1.267 -2.253 -0.348 -1.089 -1.455 0.264
H 1.428 -1.009 -0.917 -0.683 -0.668 -0.256
H 1.060 -2.797 -0.968 -0.479 1.080 -0.297
H -0.500 -2.329 -2.939 -0.203 -0.355 -0.153
H 0.558 -0.940 -3.284 -0.437 -0.309 0.564
H -2.108 -0.669 -2.047 -1.192 0.004 -0.202
H -0.776 0.445 -1.637 -0.247 -0.390 -0.019

**C=CC/C=C/O[C@@H](C=C)CC(C)=O**

Energy above the relaxed shape: 9.753 eV

29
positions, forces
C -1.608 0.919 -4.554 -0.379 -6.748 -7.448
C -1.914 1.128 -3.368 -1.878 -1.662 2.978
C -2.426 0.195 -2.370 14.986 -2.911 -5.193
C -1.399 0.083 -1.267 1.918 -2.422 -4.750
C -1.752 0.376 -0.108 5.663 -1.100 6.305
O -1.032 0.209 1.196 0.153 0.627 -2.072
C 0.342 -0.288 1.170 -2.709 1.196 -11.494
C 1.360 0.705 0.296 -0.067 -3.970 2.863
C 1.179 1.964 0.083 -2.328 1.963 1.124
C 0.728 -0.603 2.417 0.958 -10.862 0.919
C 2.201 -1.564 2.359 -10.848 11.349 23.577
C 2.651 -1.805 3.891 -2.314 -0.442 -1.031
O 2.510 -1.992 1.482 8.438 -10.540 -21.308
H -1.410 1.546 -5.385 0.523 1.057 0.040
H -1.871 -0.211 -4.997 1.101 2.593 1.089
H -1.875 2.088 -3.247 0.194 5.608 2.388
H -3.202 0.314 -2.037 -14.699 3.584 6.367
H -2.557 -0.753 -2.818 0.420 -1.316 -0.844
H -0.446 -0.443 -1.477 -0.572 0.918 -0.054
H -2.619 0.562 0.228 -6.417 2.017 1.739
H 0.244 -1.156 0.319 0.612 1.071 2.471
H 2.312 0.180 0.153 -0.218 0.369 -0.123
H 1.974 2.645 -0.050 0.576 0.586 -0.954
H 0.173 2.353 0.380 1.014 -0.004 -0.419
H 0.678 0.158 2.957 0.184 6.355 5.337
H -0.149 -1.443 2.845 2.565 2.239 -0.886
H 1.650 -2.042 4.566 2.571 0.159 -2.000
H 2.877 -0.751 4.220 0.956 -1.470 -0.010
H 3.348 -2.703 3.731 -0.404 1.757 1.390

**N#CCN[C@@H](CF)C(=O)O**

Energy above the relaxed shape: 6.837 eV

17
positions, forces
N -3.019 0.197 0.235 -24.546 -10.914 -15.210
C -2.214 0.530 0.727 25.580 14.212 16.735
C -0.937 1.419 1.394 0.717 -4.526 -19.549
N 0.139 0.527 1.042 3.536 -1.216 0.527
C 0.447 0.015 -0.342 1.063 5.267 4.313
C 1.944 0.132 -0.667 -4.164 -8.049 1.463
F 2.523 -1.032 -0.069 0.522 1.371 0.551
C -0.220 -1.191 -0.566 -0.564 -7.460 -0.418
O -0.580 -2.056 0.301 0.967 3.794 -3.468
O -0.125 -1.573 -1.961 -0.959 0.736 3.308
H -0.745 2.427 0.827 -1.070 -1.957 0.952
H -1.028 1.532 2.236 -1.837 1.888 15.831
H 0.413 -0.281 1.607 -1.007 0.962 0.760
H 0.068 0.815 -0.850 -1.448 1.706 -2.542
H 2.379 0.977 -0.530 2.738 5.160 1.725
H 1.948 -0.185 -1.614 0.484 -0.369 -4.146
H -0.596 -2.402 -1.833 -0.011 -0.604 -0.830

**C=C/C=N\c1ccc(N)cc1**

Energy above the relaxed shape: 4.451 eV

21
positions, forces
C -1.967 -3.415 0.776 9.576 3.690 -0.224
C -1.528 -2.032 0.646 3.135 -7.905 -0.176
C -2.371 -1.012 0.458 0.466 6.353 -0.330
N -1.969 0.288 0.369 -2.460 -0.893 0.078
C -0.746 0.807 -0.045 -1.062 -2.290 1.241
C -0.077 1.778 0.695 -9.907 -1.210 4.111
C 1.124 2.104 0.595 6.905 -0.595 -3.515
C 1.946 1.490 -0.444 -10.140 -3.579 0.780
N 3.052 1.958 -0.712 10.716 1.164 -3.058
C 1.271 0.500 -1.321 2.537 2.087 1.128
C -0.062 0.171 -1.001 2.647 -3.631 -5.747
H -1.339 -4.342 0.956 -0.389 1.747 -0.363
H -2.878 -3.552 0.847 -8.895 -1.419 0.484
H -0.424 -1.930 0.555 -0.997 0.426 0.240
H -3.418 -1.125 0.556 -0.937 -0.190 0.198
H -0.795 2.065 1.600 1.820 0.105 -1.855
H 1.584 2.824 1.141 1.140 1.973 1.814
H 3.720 1.306 -1.231 -1.493 1.317 0.544
H 3.651 2.428 -0.052 -0.653 0.326 0.388
H 1.958 0.170 -2.209 -1.885 0.167 1.633
H -0.389 -0.716 -1.797 -0.124 2.358 2.629